# Calculated isomers (gas phase, 298.15 K)

## C15H11NO (±0.7 kcal/mol)

{"isomer": "C=C/C=C(/C(=O)C#CC)c1ccc(C#N)cc1", "delta_h_relative_to_the_lowest_isomer_listed_kcal_per_mol": 75.2}
{"isomer": "N#Cc1ccc(C(=O)Cc2ccccc2)cc1", "delta_h_relative_to_the_lowest_isomer_listed_kcal_per_mol": 14.5}
{"isomer": "Oc1ccc2ccc(-c3ccccc3)nc2c1", "delta_h_relative_to_the_lowest_isomer_listed_kcal_per_mol": 0.0}

## C6H12FNO (±0.19 kcal/mol)

{"isomer": "COCN(C)/C=C\\CF", "delta_h_relative_to_the_lowest_isomer_listed_kcal_per_mol": 4.1}
{"isomer": "COCN(C)/C=C/CF", "delta_h_relative_to_the_lowest_isomer_listed_kcal_per_mol": 0.0}